# Computed electron affinities of radicals (gas phase, 298.15 K, ±0.5 kcal/mol)

radical,anion,electron affinity (kcal/mol)
CC(C)C[N]C(=O)CC1CO1,CC(C)C[N-]C(=O)CC1CO1,67.6
[NH]c1ccc(C2CC=CCC2)cc1,[NH-]c1ccc(C2CC=CCC2)cc1,37.1